Geometry of C=C[C@@H](OC/C=C\C(F)(F)F)C(F)(F)F, C8H8F6O, computed (gas phase, Å, at the energy minimum)

Rotational constants (GHz): 1.102, 0.301, 0.282

23
C=C[C@@H](OC/C=C\C(F)(F)F)C(F)(F)F C8H8F6O
C -1.1540 0.8942 -2.1850
C -0.4870 -0.2549 -2.1122
C 0.6180 -0.4871 -1.1303
O 0.3173 -1.5650 -0.2649
C -0.4640 -1.1677 0.8521
C 0.4053 -0.4915 1.8704
C 0.1544 0.6485 2.5109
C -1.0816 1.4663 2.3017
F -1.1224 2.4895 3.1572
F -2.2064 0.7590 2.4713
F -1.1420 1.9864 1.0627
C 1.9214 -0.8637 -1.8149
F 1.8064 -1.9834 -2.5285
F 2.3082 0.1102 -2.6434
F 2.8981 -1.0467 -0.9248
H -0.9035 1.7295 -1.5452
H -1.9640 1.0292 -2.8865
H -0.7435 -1.0966 -2.7430
H 0.8242 0.4292 -0.5677
H -0.8662 -2.0893 1.2699
H -1.3007 -0.5440 0.5353
H 1.3354 -1.0052 2.0813
H 0.8468 1.0530 3.2338